**Bond dissociation enthalpy by substituent, calculated (isolated molecules, 298.15 K, machine-learned potential, ±2 kJ/mol)**

substituent      molecule                product                          bond dissociation enthalpy (kJ/mol)
chloro           O=CCNC(=O)NCCl          O=C[CH]NC(=O)NCCl + [H]          333.2
methylsulfonyl   CS(=O)(=O)CNC(=O)NCC=O  CS(=O)(=O)CNC(=O)N[CH]C=O + [H]  334.2
carboxy          O=CCNC(=O)NCC(=O)O      O=C[CH]NC(=O)NCC(=O)O + [H]      328.7
trifluoromethyl  O=CCNC(=O)NCC(F)(F)F    O=C[CH]NC(=O)NCC(F)(F)F + [H]    331.8
ethyl            CCCNC(=O)NCC=O          CCCNC(=O)N[CH]C=O + [H]          326.6
bromo            O=CCNC(=O)NCBr          O=C[CH]NC(=O)NCBr + [H]          333.4
hydroxy          O=CCNC(=O)NCO           O=C[CH]NC(=O)NCO + [H]           331.8
H                CNC(=O)NCC=O            CNC(=O)N[CH]C=O + [H]            327.0

substituent      molecule                          product                                   bond dissociation enthalpy (kJ/mol)
chloro           N#CCNS(=O)(=O)c1cccc(Cl)c1        N#CCNS(=O)(=O)c1c[c]cc(Cl)c1 + [H]        475.1
vinyl            C=Cc1cccc(S(=O)(=O)NCC#N)c1       C=Cc1c[c]cc(S(=O)(=O)NCC#N)c1 + [H]       474.6
methylthio       CSc1cccc(S(=O)(=O)NCC#N)c1        CSc1c[c]cc(S(=O)(=O)NCC#N)c1 + [H]        472.4
trifluoromethyl  N#CCNS(=O)(=O)c1cccc(C(F)(F)F)c1  N#CCNS(=O)(=O)c1c[c]cc(C(F)(F)F)c1 + [H]  477.1
dimethylamino    CN(C)c1cccc(S(=O)(=O)NCC#N)c1     CN(C)c1c[c]cc(S(=O)(=O)NCC#N)c1 + [H]     472.0
H                N#CCNS(=O)(=O)c1ccccc1            N#CCNS(=O)(=O)c1c[c]ccc1 + [H]            474.4
cyano            N#CCNS(=O)(=O)c1cccc(C#N)c1       N#CCNS(=O)(=O)c1c[c]cc(C#N)c1 + [H]       477.2
ethyl            CCc1cccc(S(=O)(=O)NCC#N)c1        CCc1c[c]cc(S(=O)(=O)NCC#N)c1 + [H]        473.4

substituent  molecule                         product                                   bond dissociation enthalpy (kJ/mol)
ethynyl      C#CCOC(=O)C(N)[N+](=O)[O-]       C#C[CH]OC(=O)C(N)[N+](=O)[O-] + [H]       370.3
acetamido    CC(=O)NCOC(=O)C(N)[N+](=O)[O-]   CC(=O)N[CH]OC(=O)C(N)[N+](=O)[O-] + [H]   415.4
amino        NCOC(=O)C(N)[N+](=O)[O-]         N[CH]OC(=O)C(N)[N+](=O)[O-] + [H]         409.3
methylthio   CSCOC(=O)C(N)[N+](=O)[O-]        CS[CH]OC(=O)C(N)[N+](=O)[O-] + [H]        397.8
aminomethyl  NCCOC(=O)C(N)[N+](=O)[O-]        NC[CH]OC(=O)C(N)[N+](=O)[O-] + [H]        415.4
bromo        NC(C(=O)OCBr)[N+](=O)[O-]        NC(C(=O)O[CH]Br)[N+](=O)[O-] + [H]        418.9
phenyl       NC(C(=O)OCc1ccccc1)[N+](=O)[O-]  NC(C(=O)O[CH]c1ccccc1)[N+](=O)[O-] + [H]  366.0
cyclopropyl  NC(C(=O)OCC1CC1)[N+](=O)[O-]     NC(C(=O)O[CH]C1CC1)[N+](=O)[O-] + [H]     409.2